Acidities (computed, isolated molecules, 298.15 K, from a machine-learned potential, ±2 kJ/mol):

CC(=O)c1cc2ccc(O)cc2o1:

ion formed,atom,deprotonation enthalpy (kJ/mol)
CC(=O)c1cc2ccc([O-])cc2o1,O,1402
[CH2-]C(=O)c1cc2ccc(O)cc2o1,C,1497

NCC1C(=O)NC(=O)C1c1ccco1:

ion formed,atom,deprotonation enthalpy (kJ/mol)
NCC1C(=O)[N-]C(=O)C1c1ccco1,N,1416
NCC1C(=O)NC(=O)[C-]1c1ccco1,C,1432
NC[C-]1C(=O)NC(=O)C1c1ccco1,C,1482
[NH-]CC1C(=O)NC(=O)C1c1ccco1,N,1584